Calculated forces (eV/Å, ±0.009) and positions (Å), a distorted molecule. Atoms in the order of the SMILES, hydrogens last

# O[C@H]1C=CCC[C@H]1C(F)(F)F

Energy above the relaxed shape: 1.382 eV

atom Fx Fy Fz x y z
O1 -0.831 -1.348 -0.602 -0.042 -2.099 -0.059
C2 -0.873 -1.706 0.589 0.450 -0.962 0.609
C3 4.448 -2.099 0.580 1.652 -0.624 -0.089
C4 -1.395 -0.051 0.458 1.890 0.400 -0.858
C5 -1.064 4.363 -1.512 0.837 1.309 -1.159
C6 1.731 -3.825 -2.158 -0.525 0.800 -0.791
C7 -3.392 2.007 2.152 -0.448 0.187 0.553
C8 3.761 -5.541 -1.831 -1.931 -0.053 1.100
F9 -2.012 2.996 0.912 -2.596 0.978 1.273
F10 0.461 1.085 0.887 -2.626 -0.885 0.210
F11 -0.458 1.028 -0.422 -1.837 -0.823 2.241
H12 0.600 0.832 -0.001 -0.760 -2.580 0.394
H13 0.051 0.188 0.669 0.688 -1.258 1.615
H14 -1.402 0.412 -0.058 2.563 -1.275 0.083
H15 2.506 0.335 -1.016 2.803 0.538 -1.282
H16 0.025 -1.671 -0.542 0.974 2.350 -0.639
H17 0.004 -0.556 0.974 0.851 1.636 -2.244
H18 -2.785 2.995 -0.009 -1.178 1.548 -0.857
H19 0.604 0.980 1.187 -0.869 0.013 -1.561
H20 0.024 -0.424 -0.255 -0.083 0.970 1.256

Bond to hydrogen, length, relaxed length, force on H away from its neighbour:
O1–H12 0.976 0.961 -0.852
C2–H13 1.075 1.093 0.585
C3–H14 1.133 1.081 -1.373
C4–H15 1.016 1.083 2.721
C5–H16 1.172 1.096 -1.722
C5–H17 1.133 1.090 -1.093
C6–H18 0.995 1.089 4.079
C6–H19 1.154 1.091 -1.641
C7–H20 1.114 1.094 -0.451